# Calculated geometry of Brc1cc(OC/C=N\[C@@H]2CC[C@@H]3CCNC[C@H]32)c2nnoc2c1, C16H19BrN4O2 (gas phase, Å, at the energy minimum)

Rotational constants (GHz): 0.269, 0.144, 0.103

42
Brc1cc(OC/C=N\[C@@H]2CC[C@@H]3CCNC[C@H]32)c2nnoc2c1
C -2.0689 -1.6422 -0.1014
C 0.6081 -3.4804 -0.4831
N -0.2906 -4.9468 -1.7968
H 0.7950 0.1101 -1.0247
N -2.2031 -0.4150 -0.4031
N -0.5488 -4.1220 -0.8985
H -1.2235 0.2350 1.3758
C 2.9746 -3.6390 -1.1163
H 1.1358 0.7423 0.5821
C -0.6821 1.5070 -0.2565
O 1.1305 -4.9290 -2.0709
C -1.4270 -2.2128 1.1498
H -2.4725 -2.3696 -0.7990
C 1.6466 -4.0150 -1.2408
C 3.1971 -2.6676 -0.1529
H 1.9958 3.1482 0.7126
C 2.1877 -2.1000 0.6294
C -2.8261 1.6180 0.8444
N 1.6232 2.0223 -0.9824
C 0.8621 -2.4911 0.4820
C 0.7427 1.0065 -0.4051
H -3.1835 1.4237 1.8550
H 1.3704 2.1640 -1.9531
C -0.7266 2.7965 0.5530
C -2.2252 3.0382 0.7066
C 1.5527 3.2996 -0.2761
H -2.4688 3.6810 1.5512
O -0.0358 -1.8872 1.2800
H 2.4272 -1.3429 1.3598
C 0.1358 3.8594 -0.0986
C -1.6957 0.6273 0.4690
H 3.7654 -4.0641 -1.7114
H -0.3048 2.5755 1.5436
H -1.5603 -3.2921 1.1757
H 2.1862 4.0121 -0.8033
H -1.0887 1.7153 -1.2546
H -2.6056 3.5227 -0.1948
H 0.1681 4.7743 0.4978
Br 4.9620 -2.0707 0.1267
H -1.8812 -1.7803 2.0383
H -0.2830 4.1191 -1.0762
H -3.6653 1.4699 0.1668